# Computed proton affinities of Nc1ccccc1N (gas phase, 298.15 K, machine-learned potential, ±0.5 kcal/mol)

| ion formed | atom | proton affinity (kcal/mol) |
| --- | --- | --- |
| Nc1ccccc1[NH3+] | N | 216.1 |